**Calculated tautomers (gas phase, 298.15 K, ±0.2 to 0.6 kcal/mol)**

tautomer A	tautomer B	ΔH (A to B) (kcal/mol)	ΔG (A to B) (kcal/mol)	B at equilibrium (%)
C=C(S)C#N	CC(=S)C#N	-0.5	-0.3	63
C=C(O)Oc1cc(N=C(C)O)no1	CC(=O)Nc1cc(OC(C)=O)on1	-32.0	-33.2	>99
C=C(O)N=c1cc(OC(=C)O)o[nH]1	CC(=O)Nc1cc(OC(C)=O)on1	-64.0	-65.3	>99
C=C(O)Nc1cc(OC(=C)O)on1	CC(=O)Nc1cc(OC(C)=O)on1	-49.3	-50.3	>99
C=C(O)Oc1cc(=NC(C)=O)[nH]o1	CC(=O)Nc1cc(OC(C)=O)on1	-41.0	-41.9	>99
NCc1cccc(C(O)=CBr)c1	NCc1cccc(C(=O)CBr)c1	-7.8	-7.8	>99
C=C(O)c1ccc(C(=N)O)nn1	CC(=O)c1ccc(C(N)=O)nn1	-22.3	-23.4	>99
C=C(O)c1ccc(C(N)=O)nn1	CC(=O)c1ccc(C(N)=O)nn1	-8.1	-8.8	>99
CC(=O)c1ccc(C(=N)O)nn1	CC(=O)c1ccc(C(N)=O)nn1	-11.8	-12.3	>99
C#CCNC(=C(O)O)C(C)C	C#CCNC(C(=O)O)C(C)C	-23.4	-22.8	>99
C=C(O)Oc1cccc(CCCl)c1	CC(=O)Oc1cccc(CCCl)c1	-24.8	-25.8	>99